Calculated positions (Å), relaxed molecules. Atoms in no particular order

atom x y z
O1 -0.965 4.210 -0.391
H2 0.042 -3.807 0.714
C3 -0.414 1.882 0.616
S4 -0.861 3.553 0.880
C5 0.972 -2.463 -1.827
C6 0.169 0.078 -1.011
H7 0.180 0.574 -3.100
H8 2.378 -2.407 1.757
C9 0.790 -2.202 -0.467
O10 -0.001 4.080 1.900
C11 0.348 -0.204 -2.367
C12 -0.253 1.427 -0.630
C13 -2.487 3.440 1.562
H14 0.270 -0.744 0.986
H15 1.457 -3.504 2.526
H16 -2.450 2.852 2.475
C17 0.750 -1.471 -2.772
H18 -0.233 1.310 1.516
C19 0.395 -0.932 -0.071
H20 -2.789 4.461 1.784
H21 1.292 -3.448 -2.143
H22 0.897 -1.682 -3.822
H23 1.676 -4.045 0.118
H24 -3.150 2.994 0.827
C25 0.995 -3.301 0.547
N26 1.437 -2.769 1.832
H27 -0.444 2.125 -1.438

Bonds of each atom but hydrogen, with their lengths:
O1: S4 1.435
C3: S4 1.750, C12 1.336, H18 1.082
S4: O1 1.435, C3 1.750, O10 1.434, C13 1.767
C5: C9 1.397, C17 1.388, H21 1.083
C6: C11 1.397, C12 1.464, C19 1.398
C9: C5 1.397, C19 1.388, C25 1.509
O10: S4 1.434
C11: C6 1.397, H7 1.082, C17 1.390
C12: C3 1.336, C6 1.464, H27 1.085
C13: S4 1.767, H16 1.087, H20 1.088, H24 1.086
C17: C5 1.388, C11 1.390, H22 1.081
C19: C6 1.398, C9 1.388, H14 1.081
C25: H2 1.092, C9 1.509, H23 1.096, N26 1.459
N26: H8 1.011, H15 1.011, C25 1.459

Double bonds: O1=S4, C3=C12, S4=O10
Aromatic bonds: C5:C9, C5:C17, C6:C11, C6:C19, C9:C19, C11:C17

C3=C12 E: S4 and C6 on opposite sides

SMILES: CS(=O)(=O)/C=C/c1cccc(CN)c1

Atoms in the order of the SMILES: C13, S4, O10, O1, C3, C12, C6, C11, C17, C5, C9, C25, N26, C19

---

atom x y z
O1 -2.181 0.015 1.041
H2 1.753 0.716 -0.990
H3 -0.327 1.430 2.391
C4 -1.057 -1.157 -0.778
C5 0.463 1.016 1.769
C6 1.028 0.040 -0.545
H7 -0.827 -2.103 -0.282
H8 0.664 -1.458 -2.106
H9 -0.190 0.063 -2.334
F10 0.884 -0.143 2.346
C11 0.141 -0.659 -1.586
H12 1.572 -0.704 0.038
C13 0.025 0.759 0.354
C14 -1.229 -0.120 0.316
H15 -1.981 -1.288 -1.336
F16 1.522 1.871 1.784
H17 -0.256 1.723 -0.080

Bonds of each atom but hydrogen, with their lengths:
O1: C14 1.204
C4: H7 1.093, C11 1.528, C14 1.517, H15 1.087
C5: H3 1.087, F10 1.361, C13 1.503, F16 1.361
C6: H2 1.087, C11 1.536, H12 1.091, C13 1.527
F10: C5 1.361
C11: C4 1.528, C6 1.536, H8 1.087, H9 1.091
C13: C5 1.503, C6 1.527, C14 1.532, H17 1.094
C14: O1 1.204, C4 1.517, C13 1.532
F16: C5 1.361

Double bond: O1=C14

SMILES: O=C1CCC[C@@H]1C(F)F

Atoms in the order of the SMILES: O1, C14, C4, C11, C6, C13, C5, F10, F16

---

atom x y z
C1 0.426 0.344 -1.226
N2 0.320 1.617 -1.669
H3 -0.225 1.775 -2.499
H4 0.543 -0.344 2.144
H5 1.724 0.991 0.385
C6 -1.076 -1.012 0.880
C7 1.069 0.159 0.132
H8 -1.738 -0.553 0.142
O9 -0.536 -2.222 0.407
O10 0.030 -0.612 -1.877
H11 0.456 2.380 -1.033
C12 0.034 -0.027 1.237
H13 1.662 -0.752 0.080
H14 -0.296 -2.063 -0.516
Cl15 -0.734 1.549 1.642
H16 -1.659 -1.229 1.772

Bonds of each atom but hydrogen, with their lengths:
C1: N2 1.352, C7 1.514, O10 1.223
N2: C1 1.352, H3 1.005, H11 1.003
C6: H8 1.093, O9 1.407, C12 1.526, H16 1.087
C7: C1 1.514, H5 1.089, C12 1.525, H13 1.088
O9: C6 1.407, H14 0.967
O10: C1 1.223
C12: H4 1.087, C6 1.526, C7 1.525, Cl15 1.799
Cl15: C12 1.799

Double bond: C1=O10

C12 [C@@H]: H4, Cl15, C6 clockwise seen from C7

SMILES: NC(=O)C[C@@H](Cl)CO

Atoms in the order of the SMILES: N2, C1, O10, C7, C12, Cl15, C6, O9

---

atom x y z
C1 -1.850 4.391 0.225
C2 2.154 -1.356 -0.525
C3 -0.053 -2.533 -0.809
C4 3.146 -0.793 0.269
H5 -2.800 4.316 0.747
H6 -0.522 -3.378 -0.298
C7 -1.120 -1.543 -1.182
C8 -1.153 -0.254 -0.815
H9 -1.178 5.024 0.797
H10 -0.355 0.140 -0.193
H11 -1.995 4.829 -0.760
S12 -1.062 2.778 0.095
H13 0.075 -2.460 1.900
H14 -1.924 -1.926 -1.804
C15 -2.211 0.656 -1.207
H16 4.004 -0.322 -0.194
H17 -3.012 0.259 -1.820
C18 3.038 -0.832 1.654
H19 2.238 -1.318 -1.603
C20 1.931 -1.436 2.240
C21 -2.266 1.955 -0.868
C22 1.040 -1.966 0.051
H23 0.378 -2.943 -1.728
H24 -3.091 2.573 -1.202
H25 1.838 -1.469 3.316
C26 0.939 -1.997 1.441
H27 3.808 -0.395 2.273

Bonds of each atom but hydrogen, with their lengths:
C1: H5 1.087, H9 1.086, H11 1.088, S12 1.800
C2: C4 1.390, H19 1.082, C22 1.395
C3: H6 1.093, C7 1.503, C22 1.502, H23 1.095
C4: C2 1.390, H16 1.083, C18 1.390
C7: C3 1.503, C8 1.341, H14 1.086
C8: C7 1.341, H10 1.086, C15 1.450
S12: C1 1.800, C21 1.748
C15: C8 1.450, H17 1.084, C21 1.344
C18: C4 1.390, C20 1.391, H27 1.080
C20: C18 1.391, H25 1.081, C26 1.392
C21: S12 1.748, C15 1.344, H24 1.084
C22: C2 1.395, C3 1.502, C26 1.394
C26: H13 1.082, C20 1.392, C22 1.394

Double bonds: C7=C8, C15=C21
Aromatic bonds: C2:C4, C2:C22, C4:C18, C18:C20, C20:C26, C22:C26

C21=C15 Z: S12 and C8 on the same side
C8=C7 E: C15 and C3 on opposite sides

SMILES: CS/C=C\C=C\Cc1ccccc1

Atoms in the order of the SMILES: C1, S12, C21, C15, C8, C7, C3, C22, C26, C20, C18, C4, C2